## Conformers (calculated, isolated molecules, atoms numbered as in the SMILES, hydrogens last, ±0.1 kcal/mol)

### CC[C@@H]1[C@@H]2[C@@H](c3ccco3)[C@H]12

conformer,shape,relative energy (kcal/mol)
1,C1-C2-C3-C4 -81°; C4-C5-C6-C7 -145°,0.00
2,C1-C2-C3-C4 -78°; C4-C5-C6-C7 35°,0.56

### CC[C@H]1[C@@H]2[C@@H](c3ccco3)[C@H]12

conformer,shape,relative energy (kcal/mol)
1,C1-C2-C3-C4 -152°; C4-C5-C6-C7 141°,0.00
2,C1-C2-C3-C4 -34°; C4-C5-C6-C7 142°,0.90

### COC(=O)[C@@H]1[C@H]2[C@@H](OC(C)=O)[C@@H]12

conformer,shape,relative energy (kcal/mol)
1,C1-O2-C3-O4 0°; O2-C3-C5-C6 -147°; C6-C7-O8-C9 165°; C7-O8-C9-C10 -178°,0.00
2,C1-O2-C3-O4 0°; O2-C3-C5-C6 33°; C6-C7-O8-C9 161°; C7-O8-C9-C10 -178°,0.96
3,C1-O2-C3-O4 -1°; O2-C3-C5-C6 118°; C6-C7-O8-C9 165°; C7-O8-C9-C10 -179°,4.85
4,C1-O2-C3-O4 0°; O2-C3-C5-C6 -145°; C6-C7-O8-C9 151°; C7-O8-C9-C10 2°,5.73

### COC(=O)[C@@H]1[C@@H]2[C@H](c3ccccc3)[C@H]12

conformer,shape,relative energy (kcal/mol)
1,C1-O2-C3-O4 -6°; O2-C3-C5-C6 -38°; C6-C7-C8-C9 -110°,0.00
2,C1-O2-C3-O4 -176°; O2-C3-C5-C6 128°; C6-C7-C8-C9 36°,7.94

### COC(=O)[C@H]1[C@@H]2[C@@H](c3ccco3)[C@H]12

conformer,shape,relative energy (kcal/mol)
1,C1-O2-C3-O4 0°; O2-C3-C5-C6 146°; C6-C7-C8-C9 -145°,0.00
2,C1-O2-C3-O4 0°; O2-C3-C5-C6 147°; C6-C7-C8-C9 34°,0.33
3,C1-O2-C3-O4 0°; O2-C3-C5-C6 -34°; C6-C7-C8-C9 -146°,0.67

### COC(=O)[C@H]1[C@@H]2[C@@H](c3ccncc3)[C@H]12

conformer,shape,relative energy (kcal/mol)
1,C1-O2-C3-O4 0°; O2-C3-C5-C6 147°; C6-C7-C8-C9 -146°,0.00
2,C1-O2-C3-O4 0°; O2-C3-C5-C6 145°; C6-C7-C8-C9 -42°,2.50
3,C1-O2-C3-O4 0°; O2-C3-C5-C6 147°; C6-C7-C8-C9 124°,2.57
4,C1-O2-C3-O4 0°; O2-C3-C5-C6 -34°; C6-C7-C8-C9 -41°,3.25